# Calculated geometry (isolated molecules, Å, at the energy minimum)

## C1CC[C@@H]2CCCC[C@H]3CCC[C@]23CC1, C15H26

41
C1CC[C@@H]2CCCC[C@H]3CCC[C@]23CC1
C 2.5734 -1.2846 1.1559
C 1.4961 -2.3678 1.1762
C 0.0622 -1.8793 1.4350
C -0.2659 -0.4302 1.0540
C -1.6981 -0.1033 1.5026
C -1.9334 1.3734 1.8445
C -2.1397 2.3330 0.6760
C -1.0284 2.3304 -0.3687
C -0.8983 0.9666 -1.0374
C -0.5349 0.9693 -2.5248
C -0.0864 -0.4819 -2.8106
C -0.0998 -1.1916 -1.4426
C 0.0788 -0.0611 -0.4133
C 1.5191 0.4839 -0.4479
C 2.6446 -0.5104 -0.1605
H 2.4424 -0.5957 1.9954
H 3.5414 -1.7667 1.3083
H 1.5495 -2.9082 0.2293
H 1.7438 -3.1009 1.9462
H -0.6458 -2.5519 0.9433
H -0.1392 -1.9665 2.5056
H 0.3722 0.2015 1.6811
H -2.4331 -0.4554 0.7733
H -1.8880 -0.6787 2.4120
H -1.0854 1.7181 2.4454
H -2.8108 1.4432 2.4915
H -2.2690 3.3413 1.0760
H -3.0775 2.0778 0.1726
H -0.0809 2.6370 0.0822
H -1.2612 3.0811 -1.1283
H -1.8863 0.4970 -0.9850
H 0.2649 1.6816 -2.7309
H -1.3884 1.2703 -3.1322
H -0.7434 -0.9796 -3.5220
H 0.9155 -0.5012 -3.2393
H -1.0709 -1.6652 -1.2763
H 0.6540 -1.9721 -1.3790
H 1.5880 1.2999 0.2768
H 1.7257 0.9297 -1.4230
H 3.5816 0.0513 -0.1833
H 2.7116 -1.2344 -0.9781

Rotational constants (GHz): 0.804, 0.572, 0.431

## C1CC[C@@H]2CCCC[C@@H]3CCCO[C@@]23CC1, C15H26O

42
C1CC[C@@H]2CCCC[C@@H]3CCCO[C@@]23CC1
C 1.8024 -2.1659 -1.7472
C 1.0083 -2.8297 -0.6150
C 1.0606 -2.1052 0.7336
C 0.0126 -0.9961 0.9402
C -1.4044 -1.5620 0.7624
C -2.5012 -0.7751 1.4815
C -3.1098 0.3618 0.6587
C -2.1121 1.0905 -0.2401
C -0.7561 1.3855 0.4143
C -0.2616 2.7703 -0.0150
C 1.0886 3.1033 0.5976
C 2.0534 1.9728 0.3122
O 1.5420 0.7413 0.7869
C 0.3214 0.2975 0.1661
C 0.5471 0.0424 -1.3397
C 1.8771 -0.6427 -1.6697
H 1.3617 -2.4601 -2.7027
H 2.8231 -2.5546 -1.7502
H -0.0340 -2.9442 -0.9163
H 1.3845 -3.8458 -0.4852
H 0.8800 -2.8399 1.5222
H 2.0577 -1.7012 0.9125
H 0.0965 -0.6992 1.9910
H -1.6623 -1.6736 -0.2940
H -1.3833 -2.5759 1.1696
H -2.0874 -0.3807 2.4123
H -3.3026 -1.4550 1.7753
H -3.9136 -0.0328 0.0334
H -3.5751 1.0784 1.3393
H -2.5610 2.0349 -0.5565
H -1.9598 0.5218 -1.1578
H -0.8879 1.4243 1.5021
H -0.1966 2.8195 -1.1060
H -1.0105 3.5080 0.2801
H 1.4814 4.0410 0.2000
H 0.9878 3.2145 1.6794
H 2.2625 1.9175 -0.7630
H 3.0018 2.1123 0.8290
H 0.4852 0.9900 -1.8757
H -0.2769 -0.5639 -1.7209
H 2.2471 -0.2668 -2.6254
H 2.6132 -0.3573 -0.9196

Rotational constants (GHz): 0.653, 0.565, 0.376

## C1CC[C@@H]2CCCC[C@@H]3CCCO[C@]23CC1, C15H26O

42
C1CC[C@@H]2CCCC[C@@H]3CCCO[C@]23CC1
C -3.0326 1.7799 0.3007
C -2.1406 2.2096 -0.8633
C -1.4509 1.0588 -1.5989
C -0.0651 0.6509 -1.0649
C 0.6716 -0.1606 -2.1462
C 2.1240 0.2563 -2.3459
C 2.8958 0.3678 -1.0317
C 2.4796 -0.6752 0.0038
C 1.3276 -0.2515 0.9288
C 1.2667 -1.2344 2.1128
C 0.6061 -2.5465 1.7103
C -0.7518 -2.2574 1.1032
O -0.6469 -1.3714 0.0025
C -0.0854 -0.0865 0.2966
C -0.9620 0.6740 1.3210
C -2.4704 0.5915 1.0746
H -4.0234 1.5170 -0.0758
H -3.1734 2.6281 0.9748
H -2.7434 2.7790 -1.5727
H -1.3710 2.9001 -0.5082
H -2.0993 0.1801 -1.6478
H -1.2916 1.3738 -2.6314
H 0.4839 1.5852 -0.8949
H 0.1458 -0.0525 -3.0959
H 0.6136 -1.2181 -1.8961
H 2.1673 1.2116 -2.8748
H 2.6116 -0.4777 -2.9918
H 3.9633 0.2755 -1.2373
H 2.7597 1.3616 -0.5974
H 2.2483 -1.6219 -0.4894
H 3.3320 -0.8761 0.6570
H 1.5974 0.7348 1.3246
H 0.7135 -0.8037 2.9481
H 2.2796 -1.4109 2.4775
H 0.4893 -3.2013 2.5759
H 1.2189 -3.0758 0.9787
H -1.2119 -3.1596 0.7034
H -1.4256 -1.8465 1.8647
H -0.7482 0.2962 2.3177
H -0.6299 1.7154 1.3274
H -2.6801 -0.3297 0.5308
H -2.9922 0.5101 2.0295

Rotational constants (GHz): 0.705, 0.533, 0.370

## C1CC[C@@H]2CCCC[C@@H]3CCNC[C@@]23CC1, C15H27N

43
C1CC[C@@H]2CCCC[C@@H]3CCNC[C@@]23CC1
C -1.3009 0.5490 2.6886
C -0.1048 1.5068 2.7879
C 1.0589 1.2888 1.8128
C 0.7127 1.0682 0.3267
C -0.2397 2.1926 -0.0916
C -0.5812 2.3282 -1.5696
C -1.6109 1.2977 -2.0049
C -1.0499 -0.0997 -2.2754
C 0.2471 -0.5588 -1.5874
C 0.4471 -2.0051 -2.0736
C 1.6518 -2.6925 -1.4749
N 1.5049 -2.6307 -0.0325
C 1.5670 -1.2501 0.4147
C 0.3511 -0.4049 -0.0368
C -0.9212 -0.9372 0.6340
C -1.0054 -0.8530 2.1601
H -2.0724 0.9855 2.0491
H -1.7513 0.4703 3.6800
H 0.3150 1.4438 3.7944
H -0.4746 2.5289 2.6877
H 1.6820 0.4779 2.1828
H 1.6901 2.1801 1.8667
H 1.6444 1.2510 -0.2245
H 0.2303 3.1212 0.2472
H -1.1793 2.1173 0.4604
H 0.3215 2.2618 -2.1839
H -0.9910 3.3273 -1.7310
H -2.3782 1.2498 -1.2280
H -2.1221 1.6375 -2.9075
H -0.8490 -0.1850 -3.3467
H -1.8279 -0.8385 -2.0679
H 1.0770 0.0303 -1.9979
H -0.4376 -2.5942 -1.8213
H 0.5234 -1.9925 -3.1632
H 1.6938 -3.7344 -1.7919
H 2.5752 -2.1961 -1.8159
H 2.2346 -3.1608 0.4228
H 2.4763 -0.7479 0.0411
H 1.6310 -1.2694 1.4985
H -1.0217 -1.9839 0.3416
H -1.7903 -0.4127 0.2278
H -1.8205 -1.5092 2.4724
H -0.1055 -1.2581 2.6293

Rotational constants (GHz): 0.684, 0.525, 0.382